Vibrations (computed, isolated molecules, harmonic)

CC(=O)c1cc(Cc2ccccc2)on1, C12H11NO2:

Harmonic vibrations (cm^-1): 17, 28, 48, 61, 106, 129, 144, 224, 275, 310, 332, 360, 410, 485, 504, 554, 596, 623, 627, 635, 704, 708, 718, 791, 836, 837, 859, 931, 943, 958, 973, 988, 1007, 1008, 1012, 1020, 1049, 1050, 1102, 1103, 1173, 1190, 1200, 1204, 1230, 1255, 1333, 1363, 1374, 1397, 1468, 1476, 1481, 1489, 1492, 1501, 1536, 1635, 1638, 1656, 1759, 3047, 3054, 3090, 3128, 3172, 3174, 3174, 3189, 3198, 3210, 3291
Zero-point energy: 5.557 eV
Entropy at 298.15 K (vibrations below 60 cm^-1 counted as 60): 485.4 J/(mol K)
Rotational constants (GHz): 1.289, 0.302, 0.268

OCC[C@H](Br)C1CC1, C6H11BrO:

Harmonic vibrations (cm^-1): 52, 80, 121, 154, 187, 231, 282, 317, 348, 438, 510, 619, 781, 828, 850, 888, 912, 946, 984, 1052, 1068, 1078, 1095, 1105, 1134, 1173, 1182, 1201, 1224, 1259, 1265, 1292, 1332, 1392, 1437, 1456, 1468, 1475, 1518, 1528, 3021, 3035, 3070, 3092, 3117, 3144, 3149, 3166, 3232, 3245, 3864
Zero-point energy: 4.426 eV
Entropy at 298.15 K (vibrations below 60 cm^-1 counted as 60): 407.9 J/(mol K)
Rotational constants (GHz): 1.344, 1.155, 0.698

CCC[C@H](Br)c1ccc([N+](=O)[O-])cc1, C10H12BrNO2:

Harmonic vibrations (cm^-1): 24, 40, 58, 74, 96, 113, 137, 177, 238, 256, 283, 301, 319, 397, 416, 478, 518, 543, 629, 643, 686, 716, 751, 779, 797, 849, 870, 876, 903, 917, 984, 996, 1033, 1038, 1072, 1111, 1123, 1134, 1138, 1199, 1202, 1233, 1255, 1315, 1322, 1334, 1346, 1379, 1387, 1397, 1420, 1452, 1492, 1502, 1509, 1517, 1535, 1587, 1650, 1656, 3030, 3038, 3047, 3068, 3092, 3110, 3114, 3122, 3189, 3196, 3236, 3237
Zero-point energy: 5.622 eV
Entropy at 298.15 K (vibrations below 60 cm^-1 counted as 60): 504.8 J/(mol K)
Rotational constants (GHz): 0.744, 0.256, 0.214

CCC(=O)SCC1CC1, C7H12OS:

Harmonic vibrations (cm^-1): 8, 59, 60, 87, 184, 206, 221, 277, 318, 359, 428, 493, 517, 721, 734, 785, 792, 804, 844, 877, 945, 971, 997, 1030, 1051, 1084, 1092, 1123, 1127, 1145, 1205, 1228, 1268, 1280, 1287, 1373, 1413, 1421, 1459, 1467, 1477, 1502, 1510, 1519, 1746, 3046, 3056, 3060, 3086, 3118, 3134, 3141, 3144, 3153, 3168, 3232, 3249
Zero-point energy: 4.840 eV
Entropy at 298.15 K (vibrations below 60 cm^-1 counted as 60): 430.3 J/(mol K)
Rotational constants (GHz): 2.779, 0.746, 0.646

CO[C@H]1C[C@H]1C#N, C5H7NO:

Harmonic vibrations (cm^-1): 107, 145, 191, 207, 274, 388, 452, 549, 662, 775, 786, 848, 969, 1027, 1069, 1095, 1124, 1133, 1168, 1190, 1226, 1274, 1376, 1409, 1478, 1500, 1505, 1512, 2292, 3017, 3087, 3125, 3159, 3162, 3197, 3262
Zero-point energy: 3.084 eV
Entropy at 298.15 K (vibrations below 60 cm^-1 counted as 60): 347.1 J/(mol K)
Rotational constants (GHz): 3.627, 2.581, 1.721

CO[C@H]1C[C@@H]1C#N, C5H7NO:

Harmonic vibrations (cm^-1): 109, 132, 165, 206, 281, 406, 477, 509, 537, 806, 828, 901, 958, 1023, 1080, 1089, 1111, 1138, 1178, 1188, 1240, 1268, 1330, 1424, 1476, 1502, 1505, 1516, 2289, 3015, 3079, 3132, 3158, 3165, 3200, 3265
Zero-point energy: 3.080 eV
Entropy at 298.15 K (vibrations below 60 cm^-1 counted as 60): 350.1 J/(mol K)
Rotational constants (GHz): 5.564, 1.661, 1.379